**Isomers, calculated (isolated molecules, 298.15 K)**

C4H5BrN2O (±0.4 kcal/mol):

isomer: enthalpy above the lowest of these (kcal/mol)
- OCc1c[nH]c(Br)n1: 0.0
- N#CCN(C=O)CBr: 0.5
- COc1c[nH]c(Br)n1: 8.5
- N#CCOC(=N)CBr: 10.9
- OCc1cc(Br)n[nH]1: 11.6
- OCc1cc(Br)[nH]n1: 12.3
- COc1cc(Br)[nH]n1: 18.3
- COc1cc(Br)n[nH]1: 19.8
- NCc1cc(Br)on1: 32.8
- C#CCNC(=O)NBr: 42.0
- N#CC[C@H](CBr)N=O: 50.2
- N#CCC[C@H](Br)N=O: 51.6

C7H15NO2S (±0.5 kcal/mol):

- CC1(S(N)(=O)=O)CCCCC1: 0.0
- C[C@]1(S(C)(=O)=O)CCCCN1: 12.9
- CO[C@H](N)[C@@H]1CCC[C@@H](O)S1: 16.9
- CS(=O)(=O)[C@H]1CCCCCN1: 19.9
- CS(=O)(=O)CNC1CCCC1: 21.8

C2H8NO5P (±0.4 kcal/mol):

- N[C@H](CO)OP(=O)(O)O: 0.0
- N[C@H](O)COP(=O)(O)O: 0.8

C9H17FN2O2S (±0.2 kcal/mol):

- CC(C)(C)N1CC[C@H](F)C[C@@H]([N+](=O)[O-])S1: 0.0
- CC(C)(C)N1CC[C@H](F)C[C@H]([N+](=O)[O-])S1: 1.8

C13H11N3 (±0.7 kcal/mol):

- c1ccc(Nc2cccc3c[nH]cc23)nc1: 0.0
- c1cncc(Cc2ccc3cn[nH]c3c2)c1: 5.9
- CN(c1ccccn1)c1ccccc1C#N: 6.5

C9H22N2OSi (±0.2 kcal/mol):

- C[Si](C)(C)CO[C@H]1CCNC[C@@H]1N: 0.0
- C[Si](C)(C)CO[C@H]1CCNC[C@H]1N: 0.1

C6H11NO3S (±0.2 kcal/mol):

- CC(=O)C[N@]1C[C@H]1S(C)(=O)=O: 0.0
- CC(=O)C[N@]1C[C@@H]1S(C)(=O)=O: 1.7

C8H14O2 (±0.5 kcal/mol):

- C=C(C)CCCC(=O)OC: 0.0
- C=CCCC(=O)OCCC: 1.2
- C=C(CO/C=C\CC)OC: 40.3